Conformers of COC(=O)c1cccc(N)c1S (computed, isolated molecules, atoms numbered as in the SMILES, hydrogens last, from a machine-learned potential, ±0.1 kcal/mol)

conformer: shape | relative energy (kcal/mol)
1: C1-O2-C3-O4 -1°; O2-C3-C5-C6 -19°; C8-C9-N10-H19 -151°; C9-C11-S12-H21 -164° | 0.00
2: C1-O2-C3-O4 -1°; O2-C3-C5-C6 -24°; C8-C9-N10-H19 -143°; C9-C11-S12-H21 30° | 0.90
3: C1-O2-C3-O4 -2°; O2-C3-C5-C6 137°; C8-C9-N10-H19 -23°; C9-C11-S12-H21 -144° | 2.87
4: C1-O2-C3-O4 4°; O2-C3-C5-C6 -124°; C8-C9-N10-H19 -161°; C9-C11-S12-H21 89° | 3.35